# Calculated electron affinities of radicals (isolated molecules, 298.15 K, ±0.5 kcal/mol)

{"radical": "[O]CCOC(=O)NCS", "anion": "O=C(NCS)OCC[O-]", "electron_affinity_kcal_per_mol": 51.0}
{"radical": "O=C(NC[S])OCCO", "anion": "O=C(NC[S-])OCCO", "electron_affinity_kcal_per_mol": 59.7}
{"radical": "O=C([N]CS)OCCO", "anion": "O=C([N-]CS)OCCO", "electron_affinity_kcal_per_mol": 78.4}